## Binding of pairs of molecules, calculated (gas phase, best geometry found, against the relaxed molecules far apart, ±0.1 kcal/mol)

| pair | binding energy (kcal/mol) |
| --- | --- |
| C[S@@](=O)C(Cl)Cl with ethane, CC | 2.5 |
| NCCC(=O)Br with formamide, NC=O | 5.3 |
| C=COCCF with toluene, Cc1ccccc1 | 5.6 |
| CO[C@@H]1N[C@@H]1Br with thiophene, c1ccsc1 | 4.2 |
| hydronium, [OH3+] with fluorine, FF | 5.8 |
| C[S@@](=O)CO[SiH3] with acetonitrile, CC#N | 7.4 |